Conformers (computed, gas phase, atoms numbered as in the SMILES, hydrogens last, ±0.4 kJ/mol):

**C=CCC/C(=N\CC=O)OC**

conformer,shape,energy above the lowest (kJ/mol)
1,C1-C2-C3-C4 120°; C2-C3-C4-C5 -54°; C3-C4-C5-N6 -75°; C5-N6-C7-C8 110°; N6-C7-C8-O9 -131°,0.00
2,C1-C2-C3-C4 -113°; C2-C3-C4-C5 63°; C3-C4-C5-N6 -121°; C5-N6-C7-C8 -72°; N6-C7-C8-O9 15°,0.77
3,C1-C2-C3-C4 -112°; C2-C3-C4-C5 62°; C3-C4-C5-N6 -120°; C5-N6-C7-C8 86°; N6-C7-C8-O9 -139°,0.95
4,C1-C2-C3-C4 -116°; C2-C3-C4-C5 -60°; C3-C4-C5-N6 107°; C5-N6-C7-C8 -174°; N6-C7-C8-O9 162°,1.59
5,C1-C2-C3-C4 -118°; C2-C3-C4-C5 -179°; C3-C4-C5-N6 93°; C5-N6-C7-C8 -170°; N6-C7-C8-O9 161°,2.97

**C=CCC/C(=N\CCC(C)=O)OC**

conformer,shape,energy above the lowest (kJ/mol)
1,C1-C2-C3-C4 -118°; C2-C3-C4-C5 -60°; C3-C4-C5-N6 122°; C5-N6-C7-C8 -90°; N6-C7-C8-C9 -47°,0.00
2,C1-C2-C3-C4 -110°; C2-C3-C4-C5 65°; C3-C4-C5-N6 -109°; C5-N6-C7-C8 174°; N6-C7-C8-C9 180°,1.99
3,C1-C2-C3-C4 116°; C2-C3-C4-C5 178°; C3-C4-C5-N6 93°; C5-N6-C7-C8 -174°; N6-C7-C8-C9 -180°,3.16
4,C1-C2-C3-C4 -118°; C2-C3-C4-C5 -179°; C3-C4-C5-N6 93°; C5-N6-C7-C8 -165°; N6-C7-C8-C9 -180°,3.41
5,C1-C2-C3-C4 117°; C2-C3-C4-C5 178°; C3-C4-C5-N6 -94°; C5-N6-C7-C8 178°; N6-C7-C8-C9 -180°,3.44

**C=CCC/C(=N/CCO)OC**

conformer,shape,energy above the lowest (kJ/mol)
1,C1-C2-C3-C4 -120°; C2-C3-C4-C5 -180°; C3-C4-C5-N6 95°; C5-N6-C7-C8 -174°; N6-C7-C8-O9 -56°; hydrogen bond O9-H···N6 2.26 Å,0.00
2,C1-C2-C3-C4 -116°; C2-C3-C4-C5 75°; C3-C4-C5-N6 14°; C5-N6-C7-C8 173°; N6-C7-C8-O9 56°; hydrogen bond O9-H···N6 2.25 Å,0.61
3,C1-C2-C3-C4 -117°; C2-C3-C4-C5 -178°; C3-C4-C5-N6 -97°; C5-N6-C7-C8 171°; N6-C7-C8-O9 56°; hydrogen bond O9-H···N6 2.26 Å,0.90
4,C1-C2-C3-C4 -116°; C2-C3-C4-C5 -58°; C3-C4-C5-N6 -80°; C5-N6-C7-C8 172°; N6-C7-C8-O9 55°; hydrogen bond O9-H···N6 2.25 Å,1.28
5,C1-C2-C3-C4 1°; C2-C3-C4-C5 -72°; C3-C4-C5-N6 -12°; C5-N6-C7-C8 -93°; N6-C7-C8-O9 -56°,3.33

**C=CCC/C(=N\CCO)OC**

conformer,shape,energy above the lowest (kJ/mol)
1,C1-C2-C3-C4 111°; C2-C3-C4-C5 -64°; C3-C4-C5-N6 111°; C5-N6-C7-C8 -167°; N6-C7-C8-O9 -57°; hydrogen bond O9-H···N6 2.26 Å,0.00
2,C1-C2-C3-C4 -118°; C2-C3-C4-C5 -63°; C3-C4-C5-N6 107°; C5-N6-C7-C8 -179°; N6-C7-C8-O9 56°; hydrogen bond O9-H···N6 2.26 Å,0.48
3,C1-C2-C3-C4 118°; C2-C3-C4-C5 177°; C3-C4-C5-N6 95°; C5-N6-C7-C8 -168°; N6-C7-C8-O9 -55°; hydrogen bond O9-H···N6 2.23 Å,0.72
4,C1-C2-C3-C4 118°; C2-C3-C4-C5 178°; C3-C4-C5-N6 -96°; C5-N6-C7-C8 169°; N6-C7-C8-O9 56°; hydrogen bond O9-H···N6 2.25 Å,1.38
5,C1-C2-C3-C4 -3°; C2-C3-C4-C5 -65°; C3-C4-C5-N6 145°; C5-N6-C7-C8 -178°; N6-C7-C8-O9 -56°; hydrogen bond O9-H···N6 2.26 Å,2.93

**C=CCC/C(=N/CF)OC**

conformer,shape,energy above the lowest (kJ/mol)
1,C1-C2-C3-C4 -116°; C2-C3-C4-C5 -178°; C3-C4-C5-N6 2°; C5-N6-C7-F8 -179°; C4-C5-O9-C10 2°,0.00
2,C1-C2-C3-C4 -1°; C2-C3-C4-C5 -178°; C3-C4-C5-N6 -96°; C5-N6-C7-F8 178°; C4-C5-O9-C10 17°,4.70
3,C1-C2-C3-C4 -115°; C2-C3-C4-C5 -177°; C3-C4-C5-N6 -96°; C5-N6-C7-F8 178°; C4-C5-O9-C10 17°,4.81
4,C1-C2-C3-C4 -117°; C2-C3-C4-C5 -59°; C3-C4-C5-N6 -77°; C5-N6-C7-F8 -180°; C4-C5-O9-C10 9°,4.83
5,C1-C2-C3-C4 -123°; C2-C3-C4-C5 58°; C3-C4-C5-N6 -102°; C5-N6-C7-F8 176°; C4-C5-O9-C10 24°,5.23

**C=CCC/C(=N\CF)OC**

conformer,shape,energy above the lowest (kJ/mol)
1,C1-C2-C3-C4 -115°; C2-C3-C4-C5 -177°; C3-C4-C5-N6 -102°; C5-N6-C7-F8 59°; C4-C5-O9-C10 -178°,0.00
2,C1-C2-C3-C4 113°; C2-C3-C4-C5 -63°; C3-C4-C5-N6 122°; C5-N6-C7-F8 65°; C4-C5-O9-C10 178°,1.41
3,C1-C2-C3-C4 117°; C2-C3-C4-C5 61°; C3-C4-C5-N6 -112°; C5-N6-C7-F8 -69°; C4-C5-O9-C10 -178°,2.03
4,C1-C2-C3-C4 -109°; C2-C3-C4-C5 65°; C3-C4-C5-N6 -108°; C5-N6-C7-F8 -174°; C4-C5-O9-C10 -178°,2.79
5,C1-C2-C3-C4 117°; C2-C3-C4-C5 179°; C3-C4-C5-N6 95°; C5-N6-C7-F8 -174°; C4-C5-O9-C10 176°,4.03